Enthalpies of homolysis, computed (gas phase, 298.15 K, from a machine-learned potential, ±2 kJ/mol):

**COc1ccnc(-c2ccccc2)c1**

| bond | radicals formed | enthalpy of homolysis (kJ/mol) |
| --- | --- | --- |
| C-C | COc1c[c]ncc1 + [c]1ccccc1 | 476.2 |
| C-H | COc1[c]cnc(-c2ccccc2)c1 + [H] | 475.6 |
| C-H | COc1ccnc(-c2cc[c]cc2)c1 + [H] | 472.0 |
| C-H | COc1ccnc(-c2c[c]ccc2)c1 + [H] | 470.6 |
| C-H | COc1[c]c(-c2ccccc2)ncc1 + [H] | 466.8 |
| C-H | COc1ccnc(-c2[c]cccc2)c1 + [H] | 464.7 |
| C-H | COc1c[c]nc(-c2ccccc2)c1 + [H] | 446.0 |
| C-O | C[O] + [c]1ccnc(-c2ccccc2)c1 | 431.2 |
| C-H | [CH2]Oc1ccnc(-c2ccccc2)c1 + [H] | 411.4 |
| C-O | [CH3] + [O]c1ccnc(-c2ccccc2)c1 | 301.3 |

**COc1ccnc(C#N)c1**

| bond | radicals formed | enthalpy of homolysis (kJ/mol) |
| --- | --- | --- |
| C-C | COc1c[c]ncc1 + [C]#N | 527.4 |
| C-H | COc1[c]c(C#N)ncc1 + [H] | 479.3 |
| C-H | COc1[c]cnc(C#N)c1 + [H] | 477.2 |
| C-H | COc1c[c]nc(C#N)c1 + [H] | 452.5 |
| C-O | C[O] + N#Cc1c[c]ccn1 | 436.3 |
| C-H | [CH2]Oc1ccnc(C#N)c1 + [H] | 414.9 |
| C-O | [CH3] + N#Cc1cc([O])ccn1 | 311.9 |

**COc1ccnc(C(C)(C)C)c1**

| bond | radicals formed | enthalpy of homolysis (kJ/mol) |
| --- | --- | --- |
| C-H | COc1[c]cnc(C(C)(C)C)c1 + [H] | 475.3 |
| C-H | COc1[c]c(C(C)(C)C)ncc1 + [H] | 467.1 |
| C-H | COc1c[c]nc(C(C)(C)C)c1 + [H] | 444.4 |
| C-O | C[O] + CC(C)(C)c1c[c]ccn1 | 430.3 |
| C-H | [CH2]C(C)(C)c1cc(OC)ccn1 + [H] | 427.8 |
| C-H | [CH2]Oc1ccnc(C(C)(C)C)c1 + [H] | 411.3 |
| C-C | COc1c[c]ncc1 + C[C](C)C | 400.9 |
| C-C | COc1ccnc([C](C)C)c1 + [CH3] | 319.8 |
| C-O | [CH3] + CC(C)(C)c1cc([O])ccn1 | 298.8 |

**COc1ccnc(C(F)(F)F)c1**

| bond | radicals formed | enthalpy of homolysis (kJ/mol) |
| --- | --- | --- |
| C-F | COc1ccnc([C](F)F)c1 + [F] | 499.8 |
| C-H | COc1[c]c(C(F)(F)F)ncc1 + [H] | 478.2 |
| C-H | COc1[c]cnc(C(F)(F)F)c1 + [H] | 476.8 |
| C-H | COc1c[c]nc(C(F)(F)F)c1 + [H] | 451.8 |
| C-C | COc1c[c]ncc1 + F[C](F)F | 436.3 |
| C-O | C[O] + FC(F)(F)c1c[c]ccn1 | 435.4 |
| C-H | [CH2]Oc1ccnc(C(F)(F)F)c1 + [H] | 414.2 |
| C-O | [CH3] + [O]c1ccnc(C(F)(F)F)c1 | 308.7 |

**COc1ccnc(C(N)=O)c1**

| bond | radicals formed | enthalpy of homolysis (kJ/mol) |
| --- | --- | --- |
| N-H | COc1ccnc(C([NH])=O)c1 + [H] | 486.7 |
| C-H | COc1[c]c(C(N)=O)ncc1 + [H] | 483.5 |
| C-H | COc1[c]cnc(C(N)=O)c1 + [H] | 480.0 |
| C-H | COc1c[c]nc(C(N)=O)c1 + [H] | 454.6 |
| C-N | COc1ccnc([C]=O)c1 + [NH2] | 441.5 |
| C-O | C[O] + NC(=O)c1c[c]ccn1 | 436.1 |
| C-C | COc1c[c]ncc1 + N[C]=O | 421.1 |
| C-H | [CH2]Oc1ccnc(C(N)=O)c1 + [H] | 414.3 |
| C-O | [CH3] + NC(=O)c1cc([O])ccn1 | 311.0 |

**COc1ccnc(C2CC2)c1**

| bond | radicals formed | enthalpy of homolysis (kJ/mol) |
| --- | --- | --- |
| C-H | COc1[c]cnc(C2CC2)c1 + [H] | 482.8 |
| C-H | COc1[c]c(C2CC2)ncc1 + [H] | 472.4 |
| C-C | COc1c[c]ncc1 + [CH]1CC1 | 462.6 |
| C-H | COc1ccnc(C2[CH]C2)c1 + [H] | 460.7 |
| C-H | COc1c[c]nc(C2CC2)c1 + [H] | 446.2 |
| C-O | C[O] + [c]1ccnc(C2CC2)c1 | 430.6 |
| C-H | COc1ccnc([C]2CC2)c1 + [H] | 425.3 |
| C-H | [CH2]Oc1ccnc(C2CC2)c1 + [H] | 411.2 |
| C-O | [CH3] + [O]c1ccnc(C2CC2)c1 | 299.9 |